Calculated conformers (gas phase, atoms numbered as in the SMILES, hydrogens last, ±0.1 kcal/mol):

**CCC(=O)CCC(=O)CC(C)=O**

{"conformer": "1", "shape": "C1-C2-C3-O4 -1°; C2-C3-C5-C6 178°; C3-C5-C6-C7 63°; C5-C6-C7-O8 40°; C6-C7-C9-C10 -177°", "delta_e_kcal_per_mol": 0.00}
{"conformer": "2", "shape": "C1-C2-C3-O4 5°; C2-C3-C5-C6 -175°; C3-C5-C6-C7 -63°; C5-C6-C7-O8 -40°; C6-C7-C9-C10 175°", "delta_e_kcal_per_mol": 0.01}
{"conformer": "3", "shape": "C1-C2-C3-O4 -6°; C2-C3-C5-C6 177°; C3-C5-C6-C7 -63°; C5-C6-C7-O8 -41°; C6-C7-C9-C10 62°", "delta_e_kcal_per_mol": 0.11}
{"conformer": "4", "shape": "C1-C2-C3-O4 -8°; C2-C3-C5-C6 162°; C3-C5-C6-C7 -65°; C5-C6-C7-O8 -12°; C6-C7-C9-C10 137°", "delta_e_kcal_per_mol": 0.36}
{"conformer": "5", "shape": "C1-C2-C3-O4 -4°; C2-C3-C5-C6 171°; C3-C5-C6-C7 172°; C5-C6-C7-O8 -8°; C6-C7-C9-C10 -90°", "delta_e_kcal_per_mol": 1.27}

**CCC(=O)CCC(=O)CCO**

{"conformer": "1", "shape": "C1-C2-C3-O4 8°; C2-C3-C5-C6 -164°; C3-C5-C6-C7 61°; C5-C6-C7-O8 19°; C6-C7-C9-C10 93°; hydrogen bond O11-H···O4 1.95 Å", "delta_e_kcal_per_mol": 0.00}
{"conformer": "2", "shape": "C1-C2-C3-O4 8°; C2-C3-C5-C6 -170°; C3-C5-C6-C7 -171°; C5-C6-C7-O8 10°; C6-C7-C9-C10 -171°; hydrogen bond O11-H···O8 2.12 Å", "delta_e_kcal_per_mol": 2.83}
{"conformer": "3", "shape": "C1-C2-C3-O4 87°; C2-C3-C5-C6 173°; C3-C5-C6-C7 -177°; C5-C6-C7-O8 11°; C6-C7-C9-C10 -171°; hydrogen bond O11-H···O8 2.13 Å", "delta_e_kcal_per_mol": 3.86}
{"conformer": "4", "shape": "C1-C2-C3-O4 -6°; C2-C3-C5-C6 159°; C3-C5-C6-C7 -64°; C5-C6-C7-O8 -13°; C6-C7-C9-C10 175°", "delta_e_kcal_per_mol": 3.92}
{"conformer": "5", "shape": "C1-C2-C3-O4 -7°; C2-C3-C5-C6 165°; C3-C5-C6-C7 -62°; C5-C6-C7-O8 -24°; C6-C7-C9-C10 174°", "delta_e_kcal_per_mol": 4.37}

**CCC(=O)CCC(=O)NC(C)=O**

{"conformer": "1", "shape": "C1-C2-C3-O4 2°; C2-C3-C5-C6 -176°; C3-C5-C6-C7 80°; C5-C6-C7-O8 94°; C6-C7-N9-C10 179°; hydrogen bond N9-H···O4 2.11 Å", "delta_e_kcal_per_mol": 0.00}
{"conformer": "2", "shape": "C1-C2-C3-O4 5°; C2-C3-C5-C6 -149°; C3-C5-C6-C7 65°; C5-C6-C7-O8 2°; C6-C7-N9-C10 -3°", "delta_e_kcal_per_mol": 0.11}
{"conformer": "3", "shape": "C1-C2-C3-O4 -89°; C2-C3-C5-C6 -164°; C3-C5-C6-C7 64°; C5-C6-C7-O8 25°; C6-C7-N9-C10 -179°", "delta_e_kcal_per_mol": 0.47}
{"conformer": "4", "shape": "C1-C2-C3-O4 88°; C2-C3-C5-C6 161°; C3-C5-C6-C7 -67°; C5-C6-C7-O8 -8°; C6-C7-N9-C10 4°", "delta_e_kcal_per_mol": 1.00}
{"conformer": "5", "shape": "C1-C2-C3-O4 1°; C2-C3-C5-C6 -179°; C3-C5-C6-C7 -178°; C5-C6-C7-O8 4°; C6-C7-N9-C10 -180°", "delta_e_kcal_per_mol": 1.07}

**CCC(=O)CCC(=O)OC**

{"conformer": "1", "shape": "C1-C2-C3-O4 -5°; C2-C3-C5-C6 159°; C3-C5-C6-C7 -64°; C5-C6-C7-O8 -12°; C6-C7-O9-C10 -180°", "delta_e_kcal_per_mol": 0.00}
{"conformer": "2", "shape": "C1-C2-C3-O4 -90°; C2-C3-C5-C6 -161°; C3-C5-C6-C7 66°; C5-C6-C7-O8 13°; C6-C7-O9-C10 -179°", "delta_e_kcal_per_mol": 0.79}
{"conformer": "3", "shape": "C1-C2-C3-O4 -1°; C2-C3-C5-C6 180°; C3-C5-C6-C7 -179°; C5-C6-C7-O8 1°; C6-C7-O9-C10 180°", "delta_e_kcal_per_mol": 1.23}
{"conformer": "4", "shape": "C1-C2-C3-O4 124°; C2-C3-C5-C6 -158°; C3-C5-C6-C7 64°; C5-C6-C7-O8 11°; C6-C7-O9-C10 -180°", "delta_e_kcal_per_mol": 1.30}
{"conformer": "5", "shape": "C1-C2-C3-O4 -9°; C2-C3-C5-C6 166°; C3-C5-C6-C7 -61°; C5-C6-C7-O8 162°; C6-C7-O9-C10 179°", "delta_e_kcal_per_mol": 1.65}